# Bond strengths, calculated (isolated molecules, 298.15 K, some bonds left out, from a machine-learned potential, ±0.02 eV)

## O=C(F)CCCO

bond	radicals formed	bond dissociation enthalpy (eV)
C-F	O=[C]CCCO + [F]	5.294
O-H	[O]CCCC(=O)F + [H]	4.561
C-H	O=C(F)C[CH]CO + [H]	4.335
C-C	O=[C]F + [CH2]CCO	4.251
C-O	[CH2]CCC(=O)F + [OH]	4.124
C-H	O=C(F)CC[CH]O + [H]	4.096
C-H	O=C(F)[CH]CCO + [H]	4.094
C-C	[CH2]CC(=O)F + [CH2]O	3.802
C-C	[CH2]C(=O)F + [CH2]CO	3.785

## O=C(F)CF

bond	radicals formed	bond dissociation enthalpy (eV)
C-F	O=[C]CF + [F]	5.208
C-F	[CH2]C(=O)F + [F]	4.477
C-H	O=C(F)[CH]F + [H]	4.045
C-C	O=[C]F + [CH2]F	4.029

## O=C(O)C(=O)CC1CO1

bond	radicals formed	bond dissociation enthalpy (eV)
C-O	O=[C]C(=O)CC1CO1 + [OH]	4.695
C-H	O=C(O)C(=O)CC1[CH]O1 + [H]	4.507
C-H	O=C(O)C(=O)C[C]1CO1 + [H]	4.488
C-H	O=C(O)C(=O)[CH]C1CO1 + [H]	3.838
C-C	[CH2]C(=O)C(=O)O + [CH]1CO1	3.802
C-C	O=[C]C(=O)O + [CH2]C1CO1	3.665
C-C	O=[C]O + O=[C]CC1CO1	3.509

## O=C(O)C(=O)CCCO

bond	radicals formed	bond dissociation enthalpy (eV)
C-O	O=[C]C(=O)CCCO + [OH]	4.710
O-H	[O]CCCC(=O)C(=O)O + [H]	4.622
C-H	O=C(O)C(=O)C[CH]CO + [H]	4.383
C-O	[CH2]CCC(=O)C(=O)O + [OH]	4.157
C-H	O=C(O)C(=O)CC[CH]O + [H]	4.150
C-H	O=C(O)C(=O)[CH]CCO + [H]	3.944
C-C	O=[C]C(=O)O + [CH2]CCO	3.906
C-C	[CH2]CC(=O)C(=O)O + [CH2]O	3.819
C-C	[CH2]C(=O)C(=O)O + [CH2]CO	3.660
C-C	O=[C]O + O=[C]CCCO	3.564

## O=C(O)C(=O)CCO

bond	radicals formed	bond dissociation enthalpy (eV)
C-O	O=[C]C(=O)CCO + [OH]	4.656
O-H	[O]CCC(=O)C(=O)O + [H]	4.650
C-O	[CH2]CC(=O)C(=O)O + [OH]	4.114
C-H	O=C(O)C(=O)C[CH]O + [H]	4.013
C-H	O=C(O)C(=O)[CH]CO + [H]	3.971
C-C	O=[C]C(=O)O + [CH2]CO	3.870
C-C	O=[C]O + O=[C]CCO	3.510
C-C	[CH2]C(=O)C(=O)O + [CH2]O	3.489

## O=C(O)C(=O)C[SiH3]

bond	radicals formed	bond dissociation enthalpy (eV)
C-O	O=[C]C(=O)C[SiH3] + [OH]	4.696
C-H	O=C(O)C(=O)[CH][SiH3] + [H]	4.077
Si-H	O=C(O)C(=O)C[SiH2] + [H]	3.990
C-C	O=[C]C(=O)O + [CH2][SiH3]	3.799
C-C	O=[C]O + O=[C]C[SiH3]	3.530
C-Si	[CH2]C(=O)C(=O)O + [SiH3]	3.515